Calculated deprotonation enthalpies of CSc1cc(C(N)=O)oc1C(C)C (isolated molecules, 298.15 K, from a machine-learned potential, ±0.02 eV):

ion formed,atom,deprotonation enthalpy (eV)
CSc1cc(C([NH-])=O)oc1C(C)C,N,15.374